A relaxed molecule, calculated positions (Å). Atoms in the order of the SMILES, hydrogens last

C=C[C@@H](S/C=C/CC)c1ccc(N)cc1

Double bonds: C1=C2, C5=C6
Aromatic bonds: C9:C10, C9:C15, C10:C11, C11:C12, C12:C14, C14:C15

Angles: C1–C2–C3 124°, C2–C3–S4 111°, C2–C3–C9 113°, S4–C3–C9 107°, C3–S4–C5 101°, S4–C5–C6 122°, C5–C6–C7 125°, C6–C7–C8 115°, C3–C9–C10 121°, C3–C9–C15 120°, C10–C9–C15 118°, C9–C10–C11 121°, C10–C11–C12 121°, C11–C12–N13 121°, C11–C12–C14 119°, N13–C12–C14 121°, C12–C14–C15 120°, C9–C15–C14 121°

C3 [C@@H]: H19, S4, C9 clockwise seen from C2
C5=C6 E: S4 and C7 on opposite sides

atom x y z
C1 -1.750 -2.041 -0.352
C2 -1.355 -0.966 0.330
C3 0.026 -0.397 0.248
S4 0.005 1.242 -0.579
C5 -0.642 0.806 -2.149
C6 -0.163 1.327 -3.282
C7 -0.748 1.106 -4.646
C8 -1.932 0.154 -4.694
C9 0.656 -0.209 1.604
C10 0.128 0.688 2.533
C11 0.699 0.835 3.788
C12 1.819 0.085 4.152
N13 2.358 0.188 5.436
C14 2.350 -0.814 3.227
C15 1.773 -0.953 1.971
H16 -1.068 -2.566 -1.008
H17 -2.756 -2.424 -0.264
H18 -2.046 -0.444 0.982
H19 0.657 -1.055 -0.351
H20 -1.499 0.144 -2.141
H21 0.703 1.977 -3.228
H22 0.047 0.738 -5.303
H23 -1.039 2.076 -5.058
H24 -2.287 0.039 -5.716
H25 -2.760 0.525 -4.091
H26 -1.660 -0.833 -4.319
H27 -0.733 1.288 2.269
H28 0.273 1.536 4.496
H29 2.192 1.076 5.882
H30 3.328 -0.073 5.498
H31 3.216 -1.407 3.493
H32 2.202 -1.654 1.267